## Electron affinities of radicals, calculated (gas phase, 298.15 K, ±0.6 kcal/mol)

{"radical": "N[C](C(=O)NCc1ccccc1)C1CC1", "anion": "N[C-](C(=O)NCc1ccccc1)C1CC1", "electron_affinity_kcal_per_mol": 23.4}
{"radical": "N[C](C(=O)NCc1ccccc1)c1ccccc1", "anion": "N[C-](C(=O)NCc1ccccc1)c1ccccc1", "electron_affinity_kcal_per_mol": 32.3}
{"radical": "[NH]C(C(=O)NCc1ccccc1)C1CC1", "anion": "[NH-]C(C(=O)NCc1ccccc1)C1CC1", "electron_affinity_kcal_per_mol": 38.7}
{"radical": "N[C](C(=O)NCc1ccco1)c1ccncc1", "anion": "N[C-](C(=O)NCc1ccco1)c1ccncc1", "electron_affinity_kcal_per_mol": 40.1}
{"radical": "[NH]C(C(=O)NCc1ccccc1)c1ccccc1", "anion": "[NH-]C(C(=O)NCc1ccccc1)c1ccccc1", "electron_affinity_kcal_per_mol": 42.6}
{"radical": "N[C](C(=O)NCc1cccs1)C(F)(F)F", "anion": "N[C-](C(=O)NCc1cccs1)C(F)(F)F", "electron_affinity_kcal_per_mol": 42.7}
{"radical": "N[C](C(=O)NCc1ccccc1)C(F)F", "anion": "N[C-](C(=O)NCc1ccccc1)C(F)F", "electron_affinity_kcal_per_mol": 45.4}
{"radical": "[NH]C(C(=O)NCc1ccccc1)C(F)F", "anion": "[NH-]C(C(=O)NCc1ccccc1)C(F)F", "electron_affinity_kcal_per_mol": 46.9}
{"radical": "N[C](C(=O)O)C(=O)NCCc1ccccc1", "anion": "N[C-](C(=O)O)C(=O)NCCc1ccccc1", "electron_affinity_kcal_per_mol": 48.8}
{"radical": "[NH]C(C(=O)NCc1ccco1)c1ccncc1", "anion": "[NH-]C(C(=O)NCc1ccco1)c1ccncc1", "electron_affinity_kcal_per_mol": 49.6}
{"radical": "[NH]C(C(=O)NCc1cccs1)C(F)(F)F", "anion": "[NH-]C(C(=O)NCc1cccs1)C(F)(F)F", "electron_affinity_kcal_per_mol": 51.7}
{"radical": "N[C](C(=O)O)C(=O)NCC(F)(F)F", "anion": "N[C-](C(=O)O)C(=O)NCC(F)(F)F", "electron_affinity_kcal_per_mol": 53.6}
{"radical": "NC(C(=O)[N]Cc1ccccc1)C1CC1", "anion": "NC(C(=O)[N-]Cc1ccccc1)C1CC1", "electron_affinity_kcal_per_mol": 70.4}
{"radical": "NC(C(=O)[N]Cc1ccccc1)c1ccccc1", "anion": "NC(C(=O)[N-]Cc1ccccc1)c1ccccc1", "electron_affinity_kcal_per_mol": 72.0}
{"radical": "NC(C(=O)[N]Cc1ccco1)c1ccncc1", "anion": "NC(C(=O)[N-]Cc1ccco1)c1ccncc1", "electron_affinity_kcal_per_mol": 76.4}
{"radical": "NC(C(=O)[N]Cc1ccccc1)C(F)F", "anion": "NC(C(=O)[N-]Cc1ccccc1)C(F)F", "electron_affinity_kcal_per_mol": 78.0}
{"radical": "NC(C(=O)[N]Cc1cccs1)C(F)(F)F", "anion": "NC(C(=O)[N-]Cc1cccs1)C(F)(F)F", "electron_affinity_kcal_per_mol": 81.2}
{"radical": "NC(C(=O)[N]Cc1ccccc1)[N+](=O)[O-]", "anion": "NC(C(=O)[N-]Cc1ccccc1)[N+](=O)[O-]", "electron_affinity_kcal_per_mol": 82.9}
{"radical": "NC(C(=O)O)C(=O)[N]CCc1ccccc1", "anion": "NC(C(=O)O)C(=O)[N-]CCc1ccccc1", "electron_affinity_kcal_per_mol": 88.3}
{"radical": "NC(C(=O)O)C(=O)[N]CC(F)(F)F", "anion": "NC(C(=O)O)C(=O)[N-]CC(F)(F)F", "electron_affinity_kcal_per_mol": 94.3}
{"radical": "NC(C([O])=O)C(=O)NCCc1ccccc1", "anion": "NC(C(=O)[O-])C(=O)NCCc1ccccc1", "electron_affinity_kcal_per_mol": 98.6}
{"radical": "NC(C([O])=O)C(=O)NCC(F)(F)F", "anion": "NC(C(=O)[O-])C(=O)NCC(F)(F)F", "electron_affinity_kcal_per_mol": 102.7}